## Bond dissociation enthalpy by substituent (computed, gas phase, 298.15 K, machine-learned potential, ±0.02 eV)

| substituent | molecule | product | bond dissociation enthalpy (eV) |
| --- | --- | --- | --- |
| acetyl | CC(=O)CSCC(C)(C)C | [CH2]C(C)=O + CC(C)(C)C[S] | 2.936 |
| tert-butyl | CC(C)(C)CSCC(C)(C)C | [CH2]C(C)(C)C + CC(C)(C)C[S] | 3.169 |
| phenyl | CC(C)(C)CSCc1ccccc1 | CC(C)(C)C[S] + [CH2]c1ccccc1 | 2.667 |
| trifluoromethyl | CC(C)(C)CSCC(F)(F)F | CC(C)(C)C[S] + [CH2]C(F)(F)F | 3.192 |
| acetoxy | CC(=O)OCSCC(C)(C)C | [CH2]OC(C)=O + CC(C)(C)C[S] | 3.136 |
| carboxy | CC(C)(C)CSCC(=O)O | CC(C)(C)C[S] + [CH2]C(=O)O | 2.938 |
| methylsulfonyl | CC(C)(C)CSCS(C)(=O)=O | CC(C)(C)C[S] + [CH2]S(C)(=O)=O | 3.311 |
| 4-aminophenyl | CC(C)(C)CSCc1ccc(N)cc1 | CC(C)(C)C[S] + [CH2]c1ccc(N)cc1 | 2.638 |
| methoxy | COCSCC(C)(C)C | [CH2]OC + CC(C)(C)C[S] | 3.077 |
| methoxycarbonyl | COC(=O)CSCC(C)(C)C | [CH2]C(=O)OC + CC(C)(C)C[S] | 2.954 |
| amino | CC(C)(C)CSCN | CC(C)(C)C[S] + [CH2]N | 2.899 |
| hydroxymethyl | CC(C)(C)CSCCO | CC(C)(C)C[S] + [CH2]CO | 3.230 |

| substituent | molecule | product | bond dissociation enthalpy (eV) |
| --- | --- | --- | --- |
| benzyl | Nc1nc(=O)[nH]cc1Cc1ccccc1 | [NH2] + O=c1n[c]c(Cc2ccccc2)c[nH]1 | 4.657 |
| ethynyl | C#Cc1c[nH]c(=O)nc1N | C#Cc1[c]nc(=O)[nH]c1 + [NH2] | 4.791 |
| difluoromethyl | Nc1nc(=O)[nH]cc1C(F)F | [NH2] + O=c1n[c]c(C(F)F)c[nH]1 | 4.695 |
| acetoxy | CC(=O)Oc1c[nH]c(=O)nc1N | CC(=O)Oc1[c]nc(=O)[nH]c1 + [NH2] | 4.670 |
| chloro | Nc1nc(=O)[nH]cc1Cl | [NH2] + O=c1n[c]c(Cl)c[nH]1 | 4.757 |
| cyano | N#Cc1c[nH]c(=O)nc1N | N#Cc1[c]nc(=O)[nH]c1 + [NH2] | 4.829 |
| vinyl | C=Cc1c[nH]c(=O)nc1N | C=Cc1[c]nc(=O)[nH]c1 + [NH2] | 4.561 |
| trifluoromethoxy | Nc1nc(=O)[nH]cc1OC(F)(F)F | [NH2] + O=c1n[c]c(OC(F)(F)F)c[nH]1 | 4.733 |
| isopropyl | CC(C)c1c[nH]c(=O)nc1N | CC(C)c1[c]nc(=O)[nH]c1 + [NH2] | 4.559 |
| hydroxymethyl | Nc1nc(=O)[nH]cc1CO | [NH2] + O=c1n[c]c(CO)c[nH]1 | 4.724 |
| trimethylsilyl | C[Si](C)(C)c1c[nH]c(=O)nc1N | C[Si](C)(C)c1[c]nc(=O)[nH]c1 + [NH2] | 4.590 |
| 4-pyridyl | Nc1nc(=O)[nH]cc1-c1ccncc1 | [NH2] + O=c1n[c]c(-c2ccncc2)c[nH]1 | 4.611 |

| substituent | molecule | product | bond dissociation enthalpy (eV) |
| --- | --- | --- | --- |
| hydroxymethyl | CSN1CCN(CO)CC1 | CSN1C[CH]N(CO)CC1 + [H] | 4.034 |
| acetyl | CSN1CCN(C(C)=O)CC1 | CSN1C[CH]N(C(C)=O)CC1 + [H] | 4.089 |
| benzyl | CSN1CCN(Cc2ccccc2)CC1 | CSN1C[CH]N(Cc2ccccc2)CC1 + [H] | 4.009 |
| amino | CSN1CCN(N)CC1 | CSN1C[CH]N(N)CC1 + [H] | 4.081 |
| H | CSN1CCNCC1 | CSN1C[CH]NCC1 + [H] | 4.045 |
| hydroxy | CSN1CCN(O)CC1 | CSN1C[CH]N(O)CC1 + [H] | 4.192 |
| formyl | CSN1CCN(C=O)CC1 | CSN1C[CH]N(C=O)CC1 + [H] | 4.108 |
| aminomethyl | CSN1CCN(CN)CC1 | CSN1C[CH]N(CN)CC1 + [H] | 4.049 |
| cyano | CSN1CCN(C#N)CC1 | CSN1C[CH]N(C#N)CC1 + [H] | 4.205 |
| vinyl | C=CN1CCN(SC)CC1 | C=CN1[CH]CN(SC)CC1 + [H] | 4.039 |
| trifluoromethyl | CSN1CCN(C(F)(F)F)CC1 | CSN1C[CH]N(C(F)(F)F)CC1 + [H] | 4.227 |
| nitro | CSN1CCN([N+](=O)[O-])CC1 | CSN1C[CH]N([N+](=O)[O-])CC1 + [H] | 4.100 |